# Computed conformers of CC(=O)N[C@H]1CCc2ccncc2[C@H]1OC(F)(F)F (isolated molecules, atoms numbered as in the SMILES, hydrogens last, machine-learned potential, ±0.1 kcal/mol)

| conformer | shape | ΔE (kcal/mol) |
| --- | --- | --- |
| 1 | C1-C2-N4-C5 171°; C2-N4-C5-C6 164°; C13-C14-O15-C16 -114°; C14-O15-C16-F17 -62° | 0.00 |
| 2 | C1-C2-N4-C5 174°; C2-N4-C5-C6 164°; C13-C14-O15-C16 -114°; C14-O15-C16-F17 59° | 0.11 |
| 3 | C1-C2-N4-C5 -176°; C2-N4-C5-C6 82°; C13-C14-O15-C16 -112°; C14-O15-C16-F17 176° | 0.55 |
| 4 | C1-C2-N4-C5 171°; C2-N4-C5-C6 72°; C13-C14-O15-C16 -137°; C14-O15-C16-F17 -57° | 1.53 |